## Bonds broken and formed, calculated (isolated molecules, 298.15 K, bond dissociation enthalpies in kJ/mol, from a machine-learned potential, ±1.8 kJ/mol)

C#CCCN + bromine, BrBr → hydrogen bromide, Br + C#CC(Br)CN; broken H-C in C#CCCN 377, Br-Br in bromine, BrBr 192; formed H-Br in hydrogen bromide, Br 365, C-Br in C#CC(Br)CN 248; ΔH 569 - 613 = -44 kJ/mol